**Vibrations of C1CO[C@@H]2[C@@H](C1)CC[C@@H]1SCCC[C@@H]21, C12H20OS (computed, gas phase, harmonic)**

Vibrational wavenumbers, cm⁻¹: 72, 83, 140, 172, 191, 241, 279, 294, 312, 339, 356, 388, 394, 416, 440, 483, 490, 525, 556, 612, 700, 790, 823, 843, 856, 880, 885, 893, 904, 925, 963, 985, 999, 1024, 1042, 1049, 1059, 1090, 1106, 1127, 1128, 1141, 1144, 1167, 1171, 1178, 1215, 1229, 1235, 1250, 1263, 1282, 1289, 1318, 1320, 1324, 1328, 1342, 1369, 1374, 1376, 1379, 1385, 1386, 1398, 1402, 1412, 1415, 1470, 1484, 1485, 1490, 1496, 1499, 1500, 1509, 2914, 2976, 2999, 3001, 3003, 3011, 3018, 3024, 3028, 3031, 3036, 3037, 3066, 3071, 3077, 3084, 3088, 3104, 3105, 3106
Zero-point energy: 805 kJ/mol
Entropy at 298.15 K (vibrations below 60 cm^-1 counted as 60): 451.6 J/(mol K)
Rotational constants (GHz): 1.217, 0.418, 0.324